# Bonds broken and formed (computed, isolated molecules, 298.15 K, bond dissociation enthalpies in kJ/mol, ±2 kJ/mol)

O=CC(O)C(O)c1ccncc1 + chlorine (ClCl) → hydrogen chloride (Cl) + O=CC(O)C(O)(Cl)c1ccncc1; broken H-C in O=CC(O)C(O)c1ccncc1 345, Cl-Cl in chlorine (ClCl) 242; formed H-Cl in hydrogen chloride (Cl) 431, C-Cl in O=CC(O)C(O)(Cl)c1ccncc1 288; ΔH 587 - 719 = -132 kJ/mol

CC(=O)OC(C)CCC(C)(C)C + chlorine (ClCl) → CC(=O)OC(C)C(Cl)CC(C)(C)C + hydrogen chloride (Cl); broken C-H in CC(=O)OC(C)CCC(C)(C)C 416, Cl-Cl in chlorine (ClCl) 242; formed C-Cl in CC(=O)OC(C)C(Cl)CC(C)(C)C 349, H-Cl in hydrogen chloride (Cl) 431; ΔH 658 - 780 = -122 kJ/mol

CC(=O)NCC(=O)OCCF + chlorine (ClCl) → CC(=O)NCC(=O)OCCl + FCCl; broken C-C in CC(=O)NCC(=O)OCCF 380, Cl-Cl in chlorine (ClCl) 242; formed C-Cl in CC(=O)NCC(=O)OCCl 344, C-Cl in FCCl 355; ΔH 622 - 699 = -77 kJ/mol

CN(C)CC(=O)CS + hydrogen ([H][H]) → CC(=O)CS + dimethylamine (CNC); broken C-N in CN(C)CC(=O)CS 308, H-H in hydrogen ([H][H]) 435; formed C-H in CC(=O)CS 402, N-H in dimethylamine (CNC) 393; ΔH 743 - 795 = -52 kJ/mol

O=C(CF)Oc1ccccc1 + hydrogen ([H][H]) → O=CCF + phenol (Oc1ccccc1); broken C-O in O=C(CF)Oc1ccccc1 316, H-H in hydrogen ([H][H]) 435; formed C-H in O=CCF 377, O-H in phenol (Oc1ccccc1) 367; ΔH 751 - 744 = 7 kJ/mol